## Conformers, computed (gas phase, atoms numbered as in the SMILES, hydrogens last, ±0.4 kJ/mol)

### NCc1cc(Oc2ccccc2)no1

| conformer | shape | ΔE (kJ/mol) |
| --- | --- | --- |
| 1 | H15-N1-C2-C3 -60°; N1-C2-C3-C4 -114°; C4-C5-O6-C7 -175°; C5-O6-C7-C8 -122° | 0.0 |
| 2 | H15-N1-C2-C3 -59°; N1-C2-C3-C4 -112°; C4-C5-O6-C7 177°; C5-O6-C7-C8 134° | 0.2 |
| 3 | H15-N1-C2-C3 73°; N1-C2-C3-C4 15°; C4-C5-O6-C7 172°; C5-O6-C7-C8 -58° | 1.8 |
| 4 | H15-N1-C2-C3 -59°; N1-C2-C3-C4 -121°; C4-C5-O6-C7 37°; C5-O6-C7-C8 -143° | 2.7 |
| 5 | H15-N1-C2-C3 71°; N1-C2-C3-C4 16°; C4-C5-O6-C7 41°; C5-O6-C7-C8 39° | 3.7 |

### C=C[C@H]1C[C@H](F)C[C@H]1C(=O)Oc1nc2ncc(C(F)F)cc2o1

| conformer | shape | ΔE (kJ/mol) |
| --- | --- | --- |
| 1 | C1-C2-C3-C4 122°; C7-C8-C9-O10 34°; C8-C9-O11-C12 -174°; C9-O11-C12-N13 -107°; C16-C17-C18-F19 -122° | 0.0 |
| 2 | C1-C2-C3-C4 122°; C7-C8-C9-O10 34°; C8-C9-O11-C12 -173°; C9-O11-C12-N13 -108°; C16-C17-C18-F19 -37° | 2.4 |
| 3 | C1-C2-C3-C4 -3°; C7-C8-C9-O10 31°; C8-C9-O11-C12 -176°; C9-O11-C12-N13 -105°; C16-C17-C18-F19 -167° | 3.3 |
| 4 | C1-C2-C3-C4 132°; C7-C8-C9-O10 16°; C8-C9-O11-C12 -173°; C9-O11-C12-N13 105°; C16-C17-C18-F19 170° | 4.0 |
| 5 | C1-C2-C3-C4 -1°; C7-C8-C9-O10 -130°; C8-C9-O11-C12 178°; C9-O11-C12-N13 110°; C16-C17-C18-F19 171° | 6.9 |

### C=C[C@H]1C[C@@H](F)C[C@H]1C(=O)Oc1nc2ncc(C(F)F)cc2o1

| conformer | shape | ΔE (kJ/mol) |
| --- | --- | --- |
| 1 | C1-C2-C3-C4 133°; C7-C8-C9-O10 7°; C8-C9-O11-C12 -177°; C9-O11-C12-N13 -107°; C16-C17-C18-F19 -169° | 0.0 |
| 2 | C1-C2-C3-C4 138°; C7-C8-C9-O10 9°; C8-C9-O11-C12 -173°; C9-O11-C12-N13 103°; C16-C17-C18-F19 -40° | 0.3 |
| 3 | C1-C2-C3-C4 132°; C7-C8-C9-O10 8°; C8-C9-O11-C12 -178°; C9-O11-C12-N13 -106°; C16-C17-C18-F19 155° | 0.5 |
| 4 | C1-C2-C3-C4 122°; C7-C8-C9-O10 33°; C8-C9-O11-C12 -173°; C9-O11-C12-N13 -106°; C16-C17-C18-F19 -158° | 5.2 |
| 5 | C1-C2-C3-C4 132°; C7-C8-C9-O10 -155°; C8-C9-O11-C12 174°; C9-O11-C12-N13 109°; C16-C17-C18-F19 172° | 6.4 |

### C#CCC1=C[C@H](C(F)F)C1

| conformer | shape | ΔE (kJ/mol) |
| --- | --- | --- |
| 1 | C2-C3-C4-C5 126°; C5-C6-C7-F8 72° | 0.0 |
| 2 | C2-C3-C4-C5 -125°; C5-C6-C7-F8 -171° | 0.6 |
| 3 | C2-C3-C4-C5 -124°; C5-C6-C7-F8 -170° | 3.4 |
| 4 | C2-C3-C4-C5 129°; C5-C6-C7-F8 70° | 4.3 |
| 5 | C2-C3-C4-C5 128°; C5-C6-C7-F8 -169° | 4.6 |

### CC(=O)O/N=C/C=C/c1ccc(N)cc1

| conformer | shape | ΔE (kJ/mol) |
| --- | --- | --- |
| 1 | C1-C2-O4-N5 -1°; C2-O4-N5-C6 180°; N5-C6-C7-C8 -179°; C7-C8-C9-C10 -179°; C11-C12-N13-H24 157° | 0.0 |
| 2 | C1-C2-O4-N5 -178°; C2-O4-N5-C6 -179°; N5-C6-C7-C8 -180°; C7-C8-C9-C10 1°; C11-C12-N13-H24 158° | 1.7 |
| 3 | C1-C2-O4-N5 176°; C2-O4-N5-C6 175°; N5-C6-C7-C8 180°; C7-C8-C9-C10 -4°; C11-C12-N13-H24 25° | 2.0 |

### CC(=O)O/N=C\C=C/c1ccc(N)cc1

| conformer | shape | ΔE (kJ/mol) |
| --- | --- | --- |
| 1 | C1-C2-O4-N5 0°; C2-O4-N5-C6 -177°; N5-C6-C7-C8 -172°; C7-C8-C9-C10 37°; C11-C12-N13-H24 25° | 0.0 |
| 2 | C1-C2-O4-N5 0°; C2-O4-N5-C6 178°; N5-C6-C7-C8 171°; C7-C8-C9-C10 146°; C11-C12-N13-H24 -158° | 0.1 |
| 3 | C1-C2-O4-N5 178°; C2-O4-N5-C6 178°; N5-C6-C7-C8 -167°; C7-C8-C9-C10 -148°; C11-C12-N13-H24 -26° | 3.6 |